Geometry of C[C@H]1CN[C@@H]2[C@H](C#N)CN[C@]2(OCc2ccco2)S[C@H]1S(C)(=O)=O, C15H21N3O4S2 (computed, isolated molecules, Å, at the energy minimum):

45
C15H21N3O4S2
C -0.60 -3.34 -1.21
H -0.89 4.02 -2.44
C -0.20 -0.22 0.70
H -1.88 -2.74 1.46
N -1.49 -0.68 1.10
H -3.92 3.57 1.58
C 4.43 -2.98 2.19
C -0.15 0.65 -2.36
H 5.17 -3.58 2.68
C -0.25 3.14 -2.46
C 2.10 -0.18 1.54
C 2.98 -1.36 1.68
S -2.46 3.26 -0.17
H -2.55 2.53 2.07
H -2.56 -2.09 -0.04
C -3.29 2.74 1.29
C -1.48 1.83 -0.62
H -0.70 -1.32 -2.41
C -0.41 -2.40 -0.12
N -0.76 -4.06 -2.11
C 3.80 -3.28 1.03
H -0.11 0.50 -3.44
N -0.66 -0.57 -1.73
H 2.36 0.55 2.30
H 0.87 0.85 -2.02
H -1.93 1.81 -2.68
H 0.33 -2.81 0.57
H 2.23 0.29 0.56
H 0.14 3.03 -3.48
H -1.60 -0.56 2.10
C 0.10 -1.02 -0.58
H 0.59 3.30 -1.79
O -1.59 4.35 0.17
C -1.71 -2.05 0.64
H -3.89 1.86 1.07
H 3.86 -4.11 0.35
O -3.44 3.43 -1.21
C 3.89 -1.72 2.62
O 2.91 -2.30 0.70
H 4.15 -1.17 3.50
O 0.73 -0.57 1.72
S -0.14 1.62 0.58
H 1.18 -1.05 -0.77
C -1.02 1.88 -2.08
H -2.14 0.97 -0.48

Rotational constants (GHz): 0.372, 0.134, 0.120